## Isomers (computed, gas phase, 298.15 K)

### C6H9NO3 (±0.8 kJ/mol)

| isomer | relative enthalpy (kJ/mol) |
| --- | --- |
| COO[C@@H]1C[C@@H](C#N)CO1 | 0.8 |
| COO[C@@H]1C[C@H](C#N)CO1 | 0.0 |

### C8H14F2N2OS (±1 kJ/mol)

| isomer | relative enthalpy (kJ/mol) |
| --- | --- |
| CS[C@@]1(/C=N\O)CC[C@H](C(F)F)CN1 | 15.4 |
| CS[C@@]1(/C=N/O)CC[C@@H](C(F)F)CN1 | 0.0 |
| CS[C@@]1(/C=N\O)CC[C@@H](C(F)F)CN1 | 14.5 |
| CS[C@@]1(/C=N/O)CC[C@H](C(F)F)CN1 | 4.4 |

### C12H20N2O3S3 (±1.3 kJ/mol)

| isomer | relative enthalpy (kJ/mol) |
| --- | --- |
| CS(=O)(=O)[C@@]12CC[C@@H](C(=O)N[C@@H]3NCCS3)[C@H]1CCS2 | 47.5 |
| CS(=O)(=O)[C@@]12CC[C@@H](C(=O)N[C@H]3NCCS3)[C@H]1CCS2 | 45.1 |
| CS(=O)(=O)[C@@]12CC[C@H](C(=O)N[C@@H]3NCCS3)[C@H]1CCS2 | 34.9 |
| CS(=O)(=O)[C@@]12CC[C@@H](C(=O)N[C@H]3NCCS3)[C@@H]1CCS2 | 0.0 |

### C8H9F3O3 (±1 kJ/mol)

| isomer | relative enthalpy (kJ/mol) |
| --- | --- |
| C=CO[C@@H](/C=C\C(=O)OC)C(F)(F)F | 1.8 |
| C=CO[C@@H](/C=C/C(=O)OC)C(F)(F)F | 0.0 |

### C10H9NS (±2 kJ/mol)

| isomer | relative enthalpy (kJ/mol) |
| --- | --- |
| Cc1ccc2ccc(S)nc2c1 | 0.0 |
| N#Cc1ccc([C@@H]2C[C@H]2S)cc1 | 142.7 |
| CSc1ccc2cccnc2c1 | 27.4 |
| Nc1ccc(-c2ccccc2)s1 | 50.6 |
| c1ccc(Cc2nccs2)cc1 | 44.2 |
| N#Cc1cccc(/C=C/CS)c1 | 105.5 |
| CSc1ccc2ccccc2n1 | 11.7 |
| N#CC[C@@H]1C=C(c2cccs2)C1 | 200.3 |
| Cc1nc(-c2ccccc2)cs1 | 18.6 |
| C=Cc1cc2cccc(S)c2[nH]1 | 58.5 |
| c1ccc(Cc2cncs2)cc1 | 53.2 |
| CC#CC[C@@H](C#N)c1cccs1 | 241.5 |

### C9H14F3NO3S (±1.1 kJ/mol)

| isomer | relative enthalpy (kJ/mol) |
| --- | --- |
| C[C@@H]([C@@H]1OCS[C@@H]1OC(F)(F)F)N1CCOC1 | 3.2 |
| C[C@@H]([C@@H]1OCS[C@H]1OC(F)(F)F)N1CCOC1 | 1.0 |
| C[C@@H]([C@H]1OCS[C@H]1OC(F)(F)F)N1CCOC1 | 9.5 |
| C[C@@H]([C@H]1OCS[C@@H]1OC(F)(F)F)N1CCOC1 | 0.0 |

### C12H20N2O2S2 (±1.2 kJ/mol)

| isomer | relative enthalpy (kJ/mol) |
| --- | --- |
| CS[C@@H]1CC[C@@]2(C)C[C@@H](S(N)(=O)=O)[C@@H](C#N)[C@@H]2C1 | 1.5 |
| CS[C@@H]1CC[C@@]2(C)C[C@H](S(N)(=O)=O)[C@@H](C#N)[C@@H]2C1 | 0.0 |
| CS[C@@H]1CC[C@]2(C)C[C@@H](S(N)(=O)=O)[C@@H](C#N)[C@@H]2C1 | 4.2 |
| CS[C@@H]1CC[C@]2(C)C[C@@H](S(N)(=O)=O)[C@@H](C#N)[C@H]2C1 | 12.8 |

### C10H12O2 (±0.9 kJ/mol)

| isomer | relative enthalpy (kJ/mol) |
| --- | --- |
| C=C/C=C(/C(=O)CC=C)[C@@H]1CO1 | 0.0 |
| C=C/C=C(\C(=O)CC=C)[C@@H]1CO1 | 6.6 |